**Calculated electron affinities of radicals (gas phase, 298.15 K, ±0.02 eV)**

| radical | anion | electron affinity (eV) |
| --- | --- | --- |
| [CH2]C(=O)Oc1cc(C#N)ccn1 | [CH2-]C(=O)Oc1cc(C#N)ccn1 | 2.674 |